# Geometry (computed, gas phase, Å, at the energy minimum)

12
C5H4O2S
C 0.0811 0.0365 -0.0069
C -0.1989 1.4909 -0.4084
O -0.8059 -0.7408 0.2449
C -1.5933 1.8617 -0.4749
S 1.7966 -0.3175 0.0315
C 1.6500 -2.0432 0.5178
H 1.0887 -2.5947 -0.2301
H 1.1505 -2.1200 1.4785
C -2.7589 2.1663 -0.5241
H -3.7840 2.4411 -0.5712
O 0.7113 2.2492 -0.6452
H 2.6628 -2.4294 0.5883
SMILES: C#CC(=O)C(=O)SC

20
C10H5NO4
N 2.2775 -0.5579 -3.1621
H -1.2251 -2.0264 -0.5601
C 0.3910 -1.4085 -1.8326
C -1.8912 1.0203 3.4197
C 1.3581 -0.4309 -2.0194
H 0.7059 1.6312 0.5540
H 0.3265 -2.2364 -2.5198
C -1.2890 -0.1473 1.2716
O 2.1271 -1.5188 -3.9008
H -2.4628 0.8053 5.6045
C -0.3589 -0.1892 0.1112
O -1.9483 -1.1026 1.6151
O -1.3814 2.2425 1.4912
C 0.6216 0.7810 -0.1035
C 1.4959 0.6578 -1.1756
C -2.1908 0.9028 4.5819
H 2.2668 1.3874 -1.3646
C -0.4652 -1.2833 -0.7520
O 3.1315 0.3044 -3.2973
C -1.4892 1.1684 2.0386
SMILES: C#CC(=O)C(=O)c1ccc([N+](=O)[O-])cc1

15
C8H4O3
C 3.5058 2.3584 0.6193
C 0.6902 0.1314 0.6030
C 1.2653 1.2527 -0.2763
O -0.9797 -1.5325 0.9566
C -1.3564 -0.3827 -0.9275
C 2.4876 1.8444 0.2283
O 1.2674 -0.1609 1.6287
C -2.0961 -2.0169 0.3795
C -2.3806 -1.3561 -0.7748
O 0.7434 1.6147 -1.3062
H -3.2122 -1.5426 -1.4299
H 4.4027 2.8101 0.9655
H -1.2326 0.3332 -1.7176
H -2.5783 -2.8240 0.8995
C -0.5265 -0.5294 0.1518
SMILES: C#CC(=O)C(=O)c1ccco1